**Proton affinities of CCCOCC(F)(F)F (calculated, gas phase, 298.15 K, from a machine-learned potential, ±2 kJ/mol)**

ion formed: atom; proton affinity (kJ/mol)
CCC[OH+]CC(F)(F)F: O; 774.4